Proton affinity by substituent, calculated (isolated molecules, 298.15 K, ±0.5 kcal/mol)

{"substituent": "methoxycarbonyl", "molecule": "C=Cc1ncccc1C(=O)OC", "product": "C=Cc1[nH+]cccc1C(=O)OC", "proton_affinity_kcal_per_mol": 224.9}
{"substituent": "acetyl", "molecule": "C=Cc1ncccc1C(C)=O", "product": "C=Cc1[nH+]cccc1C(C)=O", "proton_affinity_kcal_per_mol": 224.1}
{"substituent": "vinyl", "molecule": "C=Cc1cccnc1C=C", "product": "C=Cc1ccc[nH+]c1C=C", "proton_affinity_kcal_per_mol": 227.9}
{"substituent": "cyclopropyl", "molecule": "C=Cc1ncccc1C1CC1", "product": "C=Cc1[nH+]cccc1C1CC1", "proton_affinity_kcal_per_mol": 229.7}
{"substituent": "dimethylamino", "molecule": "C=Cc1ncccc1N(C)C", "product": "C=Cc1[nH+]cccc1N(C)C", "proton_affinity_kcal_per_mol": 232.2}
{"substituent": "acetoxy", "molecule": "C=Cc1ncccc1OC(C)=O", "product": "C=Cc1[nH+]cccc1OC(C)=O", "proton_affinity_kcal_per_mol": 225.3}
{"substituent": "H", "molecule": "C=Cc1ccccn1", "product": "C=Cc1cccc[nH+]1", "proton_affinity_kcal_per_mol": 225.2}
{"substituent": "amino", "molecule": "C=Cc1ncccc1N", "product": "C=Cc1[nH+]cccc1N", "proton_affinity_kcal_per_mol": 231.1}
{"substituent": "bromo", "molecule": "C=Cc1ncccc1Br", "product": "C=Cc1[nH+]cccc1Br", "proton_affinity_kcal_per_mol": 221.0}
{"substituent": "phenoxy", "molecule": "C=Cc1ncccc1Oc1ccccc1", "product": "C=Cc1[nH+]cccc1Oc1ccccc1", "proton_affinity_kcal_per_mol": 229.3}
{"substituent": "methylsulfonyl", "molecule": "C=Cc1ncccc1S(C)(=O)=O", "product": "C=Cc1[nH+]cccc1S(C)(=O)=O", "proton_affinity_kcal_per_mol": 217.9}
{"substituent": "hydroxy", "molecule": "C=Cc1ncccc1O", "product": "C=Cc1[nH+]cccc1O", "proton_affinity_kcal_per_mol": 226.0}

{"substituent": "H", "molecule": "CNC(=O)C(N)CC(C)=O", "product": "CNC(=O)C([NH3+])CC(C)=O", "proton_affinity_kcal_per_mol": 226.1}
{"substituent": "ethyl", "molecule": "CCCNC(=O)C(N)CC(C)=O", "product": "CCCNC(=O)C([NH3+])CC(C)=O", "proton_affinity_kcal_per_mol": 226.8}
{"substituent": "methoxymethyl", "molecule": "COCCNC(=O)C(N)CC(C)=O", "product": "COCCNC(=O)C([NH3+])CC(C)=O", "proton_affinity_kcal_per_mol": 228.8}
{"substituent": "carboxy", "molecule": "CC(=O)CC(N)C(=O)NCC(=O)O", "product": "CC(=O)CC([NH3+])C(=O)NCC(=O)O", "proton_affinity_kcal_per_mol": 226.4}
{"substituent": "aminomethyl", "molecule": "CC(=O)CC(N)C(=O)NCCN", "product": "CC(=O)CC([NH3+])C(=O)NCCN", "proton_affinity_kcal_per_mol": 232.6}
{"substituent": "fluoromethyl", "molecule": "CC(=O)CC(N)C(=O)NCCF", "product": "CC(=O)CC([NH3+])C(=O)NCCF", "proton_affinity_kcal_per_mol": 225.4}
{"substituent": "chloromethyl", "molecule": "CC(=O)CC(N)C(=O)NCCCl", "product": "CC(=O)CC([NH3+])C(=O)NCCCl", "proton_affinity_kcal_per_mol": 226.0}
{"substituent": "carbamoyl", "molecule": "CC(=O)CC(N)C(=O)NCC(N)=O", "product": "CC(=O)CC([NH3+])C(=O)NCC(N)=O", "proton_affinity_kcal_per_mol": 229.6}